Conformers (calculated, isolated molecules, atoms numbered as in the SMILES, hydrogens last, machine-learned potential, ±0.004 eV)

CO/C=N\COC

conformer	shape	energy above the lowest (eV)
1	C1-O2-C3-N4 -180°; C3-N4-C5-O6 174°; N4-C5-O6-C7 66°	0.000
2	C1-O2-C3-N4 180°; C3-N4-C5-O6 -180°; N4-C5-O6-C7 180°	0.088

C=CO[C@@H](/C=C/C=O)C(=O)OC

conformer	shape	energy above the lowest (eV)
1	C1-C2-O3-C4 0°; C2-O3-C4-C5 170°; O3-C4-C5-C6 1°; C5-C6-C7-O8 -180°; O3-C4-C9-O10 155°	0.000
2	C1-C2-O3-C4 0°; C2-O3-C4-C5 168°; O3-C4-C5-C6 4°; C5-C6-C7-O8 2°; O3-C4-C9-O10 -21°	0.081
3	C1-C2-O3-C4 0°; C2-O3-C4-C5 173°; O3-C4-C5-C6 -141°; C5-C6-C7-O8 2°; O3-C4-C9-O10 144°	0.111
4	C1-C2-O3-C4 170°; C2-O3-C4-C5 -66°; O3-C4-C5-C6 -7°; C5-C6-C7-O8 180°; O3-C4-C9-O10 -3°	0.131
5	C1-C2-O3-C4 -166°; C2-O3-C4-C5 174°; O3-C4-C5-C6 -144°; C5-C6-C7-O8 179°; O3-C4-C9-O10 -17°	0.134